Bonds broken and formed, calculated (gas phase, 298.15 K, bond dissociation enthalpies in kJ/mol, from a machine-learned potential, ±1.9 kJ/mol):

C=CCC(N)=O + OO -> C=CCC(=O)NO + O; broken N-H in C=CCC(N)=O 470.3, O-O in OO 209.5; formed N-O in C=CCC(=O)NO 297.5, H-O in O 496.4; ΔH 679.8 - 793.9 = -114.1 kJ/mol